## Calculated electron affinities of radicals (isolated molecules, 298.15 K, ±0.02 eV)

radical: anion, electron affinity (eV)
- [O]N=CC1CCNC1Cl: [O-]N=CC1CCNC1Cl, 1.950
- [CH2]C(=O)OCOc1cccc(C(=O)OC)c1: [CH2-]C(=O)OCOc1cccc(C(=O)OC)c1, 2.266